Isomers, computed (gas phase, 298.15 K):

C5H9NO2 (±1.5 kJ/mol):

isomer,enthalpy above the lowest of these (kJ/mol)
OCCC1=NOCC1,173.6
O=CC/C=N/CCO,105.8
CC/C=N/CC(=O)O,0.0

C9H13ClN2O2 (±1 kJ/mol):

isomer,enthalpy above the lowest of these (kJ/mol)
C[C@@]1(Cl)CC[C@H]([N+](=O)[O-])CC[C@H]1C#N,0.0
C[C@@]1(Cl)CC[C@H]([N+](=O)[O-])CC[C@@H]1C#N,6.6
C[C@@]1(Cl)CC[C@@H]([N+](=O)[O-])CC[C@H]1C#N,4.1
C[C@@]1(Cl)CC[C@@H]([N+](=O)[O-])CC[C@@H]1C#N,8.2

C12H11F3 (±1 kJ/mol):

isomer,enthalpy above the lowest of these (kJ/mol)
FC(F)(F)/C(=C/c1ccccc1)C1CC1,0.0
FC(F)(F)/C(=C\c1ccccc1)C1CC1,11.7

C6H9NO3S (±0.9 kJ/mol):

isomer,enthalpy above the lowest of these (kJ/mol)
CSCC(=O)/C=C/C[N+](=O)[O-],1.5
CSCC(=O)/C=C\C[N+](=O)[O-],0.0

C10H16O (±2 kJ/mol):

isomer,enthalpy above the lowest of these (kJ/mol)
CC(C)(C)[C@@H]1CC=CC(=O)C1,0.0
C=CC[C@@H]1CC[C@@H](CC)C1=O,30.6
C#C[C@@H]1CO[C@@H](C(C)(C)C)C1,166.3
C1CC1[C@@H]1CO[C@H](C2CC2)C1,189.0
C=C(C)[C@@H]1CC[C@@H](CC)C1=O,21.7
C#C[C@@H]1C[C@@H](C(C)(C)C)CO1,183.9
C=C[C@@H]1CC[C@@H](C(C)C)C1=O,29.0
CC[C@@H]1CC[C@@H](C2CC2)C1=O,60.2

C11H13F3O3 (±1.1 kJ/mol):

isomer,enthalpy above the lowest of these (kJ/mol)
O[C@@H](COC(F)(F)F)[C@@H](O)Cc1ccccc1,1.2
O[C@H](COC(F)(F)F)[C@@H](O)Cc1ccccc1,0.0

C13H11NO2S (±1.1 kJ/mol):

isomer,enthalpy above the lowest of these (kJ/mol)
O=C1N[C@@H](Oc2ccccc2)[C@H]1c1cccs1,3.4
O=C1N[C@@H](Oc2ccccc2)[C@@H]1c1cccs1,0.0

C10H7F5 (±1 kJ/mol):

isomer,enthalpy above the lowest of these (kJ/mol)
FC(F)/C=C\c1ccc(C(F)(F)F)cc1,8.2
FC(F)/C=C/c1ccc(C(F)(F)F)cc1,0.0